Deprotonation enthalpies, computed (gas phase, 298.15 K, machine-learned potential, ±0.02 eV)

CS(=O)N1C=CNC=C1:

ion formed: atom; deprotonation enthalpy (eV)
CS(=O)N1C=C[N-]C=C1: N; 15.112
[CH2-]S(=O)N1C=CNC=C1: C; 15.894

FC(F)N1C=CNC=C1:

FC(F)N1C=C[N-]C=C1: N; 15.359

N#CCN1C=CNC=C1:

N#CCN1C=C[N-]C=C1: N; 15.418
N#C[CH-]N1C=CNC=C1: C; 15.895

NC(=O)N1C=CNC=C1:

NC(=O)N1C=C[N-]C=C1: N; 15.305
[NH-]C(=O)N1C=CNC=C1: N; 15.346

O=C(O)N1C=CNC=C1:

O=C([O-])N1C=CNC=C1: O; 14.644
O=C(O)N1C=C[N-]C=C1: N; 15.311

OB(O)N1C=CNC=C1:

[O-]B(O)N1C=CNC=C1: O; 15.242
OB(O)N1C=C[N-]C=C1: N; 15.553

C#CC1=CC1:

[C-]#CC1=CC1: C; 15.972

C#CC1=CC1C1CO1:

[C-]#CC1=CC1C1CO1: C; 15.750

C#CC1=CC1CC(=O)O:

C#CC1=CC1CC(=O)[O-]: O; 14.888
[C-]#CC1=CC1CC(=O)O: C; 15.383
C#CC1=CC1[CH-]C(=O)O: C; 15.656